Computed bonds broken and formed (isolated molecules, 298.15 K, bond dissociation enthalpies in kJ/mol, ±3 kJ/mol):

O=C1OC([N+](=O)[O-])CC1Cc1ccccc1 + hydrogen bromide (Br) → bromobenzene (Brc1ccccc1) + CC1CC([N+](=O)[O-])OC1=O: ΔH 30 kJ/mol
  broken: C-C in O=C1OC([N+](=O)[O-])CC1Cc1ccccc1 438, Br-H in hydrogen bromide (Br) 365
  formed: C-Br in bromobenzene (Brc1ccccc1) 343, C-H in CC1CC([N+](=O)[O-])OC1=O 430